Reaction energies (calculated, isolated molecules, 298.15 K, from a machine-learned potential, ±2 kJ/mol)

| reaction | ΔH (kJ/mol) |
| --- | --- |
| C#CCC=NCC(C)=O + methanol (CO) = C#CCC=NCC(C)(O)OC | -50 |
| C#CCC=NCC(C)=O + chlorine (ClCl) = C#CC(Cl)C=NCC(C)=O + hydrogen chloride (Cl) | -105 |
| C#CCC=NCC=C + methane (C) = C#CCC=NC + propene (C=CC) | 13 |
| C#CCC=NCC=C + methane (C) = ethylacetylene (C#CCC) + C=CCN=C | 29 |
| C#CCC=NCCN + methane (C) = C#CCC=NC + ethylamine (CCN) | 22 |
| C#CCC=NCCN + hydrogen ([H][H]) = C=CCC=NCCN | -170 |
| C#CCC=NCCO + hydrogen ([H][H]) = C#CCCNCCO | -93 |
| C#CCC=NCCO = C#CCC=NC=C + water (O) | 28 |